Effects of one substituent, computed (isolated molecules, 298.15 K, machine-learned potential, ±0.02 eV):

**Bond dissociation enthalpy**

substituent    molecule                     product                               bond dissociation enthalpy (eV)
bromo          O=C(O)N1CCC(Br)CC1=O         O=C(O)N1C[CH]C(Br)CC1=O + [H]         4.205
mercapto       O=C(O)N1CCC(S)CC1=O          O=C(O)N1C[CH]C(S)CC1=O + [H]          4.287
cyclopropyl    O=C(O)N1CCC(C2CC2)CC1=O      O=C(O)N1C[CH]C(C2CC2)CC1=O + [H]      4.324
hydroxymethyl  O=C(O)N1CCC(CO)CC1=O         O=C(O)N1C[CH]C(CO)CC1=O + [H]         4.341
acetoxy        CC(=O)OC1CCN(C(=O)O)C(=O)C1  CC(=O)OC1[CH]CN(C(=O)O)C(=O)C1 + [H]  4.358

substituent  molecule                       product                             bond dissociation enthalpy (eV)
fluoro       O=C(CN[N+](=O)[O-])OCF         O=[C]CN[N+](=O)[O-] + [O]CF         4.148
methylthio   CSCOC(=O)CN[N+](=O)[O-]        CSC[O] + O=[C]CN[N+](=O)[O-]        4.277
amino        NCOC(=O)CN[N+](=O)[O-]         NC[O] + O=[C]CN[N+](=O)[O-]         4.386
phenyl       O=C(CN[N+](=O)[O-])OCc1ccccc1  O=[C]CN[N+](=O)[O-] + [O]Cc1ccccc1  4.423
carboxy      O=C(O)COC(=O)CN[N+](=O)[O-]    [O]CC(=O)O + O=[C]CN[N+](=O)[O-]    4.460

**Proton affinity**

substituent     molecule                             product                    proton affinity (eV)
methylsulfinyl  CC(C)c1ncccc1S(C)=O                  CC(C)c1[nH+]cccc1S(C)=O    9.663
bromo           CC(C)c1ncccc1Br                      CC(C)c1[nH+]cccc1Br        9.735
acetyl          CC(=O)c1cccnc1C(C)C                  CC(=O)c1ccc[nH+]c1C(C)C    9.832
H               CC(C)c1ccccn1 (2-isopropylpyridine)  CC(C)c1cccc[nH+]1          9.887
2-thienyl       CC(C)c1ncccc1-c1cccs1                CC(C)c1[nH+]cccc1-c1cccs1  9.997